# Reaction enthalpies from bond strengths (calculated, gas phase, 298.15 K, bond dissociation enthalpies in kJ/mol, ±2 kJ/mol)

CCN(C)C(=O)CF + chlorine, ClCl → CN(CCl)C(=O)CF + chloromethane, CCl; broken C-C in CCN(C)C(=O)CF 347.5, Cl-Cl in chlorine, ClCl 242.0; formed C-Cl in CN(CCl)C(=O)CF 329.1, C-Cl in chloromethane, CCl 349.7; ΔH 589.5 - 678.8 = -89.3 kJ/mol